## Bond dissociation enthalpy by substituent (calculated, gas phase, 298.15 K, ±2 kJ/mol)

| substituent | molecule | product | bond dissociation enthalpy (kJ/mol) |
| --- | --- | --- | --- |
| vinyl | C=CCC(=O)c1cccc(C(=O)O)c1 | [CH2]C=C + O=[C]c1cccc(C(=O)O)c1 | 291 |
| ethynyl | C#CCC(=O)c1cccc(C(=O)O)c1 | C#C[CH2] + O=[C]c1cccc(C(=O)O)c1 | 301 |
| cyano | N#CCC(=O)c1cccc(C(=O)O)c1 | [CH2]C#N + O=[C]c1cccc(C(=O)O)c1 | 312 |
| dimethylamino | CN(C)CC(=O)c1cccc(C(=O)O)c1 | [CH2]N(C)C + O=[C]c1cccc(C(=O)O)c1 | 316 |
| formyl | O=CCC(=O)c1cccc(C(=O)O)c1 | [CH2]C=O + O=[C]c1cccc(C(=O)O)c1 | 317 |
| methylthio | CSCC(=O)c1cccc(C(=O)O)c1 | [CH2]SC + O=[C]c1cccc(C(=O)O)c1 | 323 |
| acetyl | CC(=O)CC(=O)c1cccc(C(=O)O)c1 | [CH2]C(C)=O + O=[C]c1cccc(C(=O)O)c1 | 327 |
| carboxy | O=C(O)CC(=O)c1cccc(C(=O)O)c1 | [CH2]C(=O)O + O=[C]c1cccc(C(=O)O)c1 | 329 |
| acetamido | CC(=O)NCC(=O)c1cccc(C(=O)O)c1 | [CH2]NC(C)=O + O=[C]c1cccc(C(=O)O)c1 | 333 |
| chloro | O=C(O)c1cccc(C(=O)CCl)c1 | O=[C]c1cccc(C(=O)O)c1 + [CH2]Cl | 334 |
| bromo | O=C(O)c1cccc(C(=O)CBr)c1 | O=[C]c1cccc(C(=O)O)c1 + [CH2]Br | 342 |
| carbamoyl | NC(=O)CC(=O)c1cccc(C(=O)O)c1 | [CH2]C(N)=O + O=[C]c1cccc(C(=O)O)c1 | 342 |
| cyclopropyl | O=C(O)c1cccc(C(=O)CC2CC2)c1 | O=[C]c1cccc(C(=O)O)c1 + [CH2]C1CC1 | 342 |
| fluoro | O=C(O)c1cccc(C(=O)CF)c1 | O=[C]c1cccc(C(=O)O)c1 + [CH2]F | 343 |
| methyl | CCC(=O)c1cccc(C(=O)O)c1 | [CH2]C + O=[C]c1cccc(C(=O)O)c1 | 355 |
| ethyl | CCCC(=O)c1cccc(C(=O)O)c1 | [CH2]CC + O=[C]c1cccc(C(=O)O)c1 | 356 |
| isopropyl | CC(C)CC(=O)c1cccc(C(=O)O)c1 | [CH2]C(C)C + O=[C]c1cccc(C(=O)O)c1 | 357 |
| methylsulfonyl | CS(=O)(=O)CC(=O)c1cccc(C(=O)O)c1 | [CH2]S(C)(=O)=O + O=[C]c1cccc(C(=O)O)c1 | 359 |
| aminomethyl | NCCC(=O)c1cccc(C(=O)O)c1 | [CH2]CN + O=[C]c1cccc(C(=O)O)c1 | 363 |
| hydroxymethyl | O=C(O)c1cccc(C(=O)CCO)c1 | O=[C]c1cccc(C(=O)O)c1 + [CH2]CO | 366 |

| substituent | molecule | product | bond dissociation enthalpy (kJ/mol) |
| --- | --- | --- | --- |
| formyl | NC(=O)CSCC=O | NC(=O)CS[CH]C=O + [H] | 346 |
| vinyl | C=CCSCC(N)=O | C=C[CH]SCC(N)=O + [H] | 349 |
| cyano | N#CCSCC(N)=O | N#C[CH]SCC(N)=O + [H] | 353 |
| phenyl | NC(=O)CSCc1ccccc1 | NC(=O)CS[CH]c1ccccc1 + [H] | 357 |
| methoxycarbonyl | COC(=O)CSCC(N)=O | COC(=O)[CH]SCC(N)=O + [H] | 361 |
| carboxy | NC(=O)CSCC(=O)O | NC(=O)CS[CH]C(=O)O + [H] | 367 |
| methylthio | CSCSCC(N)=O | CS[CH]SCC(N)=O + [H] | 376 |
| mercapto | NC(=O)CSCS | NC(=O)CS[CH]S + [H] | 377 |
| dimethylamino | CN(C)CSCC(N)=O | CN(C)[CH]SCC(N)=O + [H] | 378 |
| carbamoyl | NC(=O)CSCC(N)=O | NC(=O)[CH]SCC(N)=O + [H] | 384 |
| chloro | NC(=O)CSCCl | NC(=O)CS[CH]Cl + [H] | 388 |
| methylsulfonyl | CS(=O)(=O)CSCC(N)=O | CS(=O)(=O)[CH]SCC(N)=O + [H] | 390 |
| benzyl | NC(=O)CSCCc1ccccc1 | NC(=O)CS[CH]Cc1ccccc1 + [H] | 390 |
| methoxy | COCSCC(N)=O | CO[CH]SCC(N)=O + [H] | 391 |
| methyl | CCSCC(N)=O | C[CH]SCC(N)=O + [H] | 392 |
| aminomethyl | NCCSCC(N)=O | NC[CH]SCC(N)=O + [H] | 392 |
| ethyl | CCCSCC(N)=O | CC[CH]SCC(N)=O + [H] | 393 |
| tert-butyl | CC(C)(C)CSCC(N)=O | CC(C)(C)[CH]SCC(N)=O + [H] | 394 |
| isopropyl | CC(C)CSCC(N)=O | CC(C)[CH]SCC(N)=O + [H] | 394 |
| H | CSCC(N)=O | [CH2]SCC(N)=O + [H] | 397 |

| substituent | molecule | product | bond dissociation enthalpy (kJ/mol) |
| --- | --- | --- | --- |
| tert-butyl | CC(C)(C)c1ccc(C=[N+]=[N-])cc1 | CC(C)(C)c1c[c]c(C=[N+]=[N-])cc1 + [H] | 472 |
| aminomethyl | [N-]=[N+]=Cc1ccc(CN)cc1 | [N-]=[N+]=Cc1[c]cc(CN)cc1 + [H] | 472 |
| hydroxymethyl | [N-]=[N+]=Cc1ccc(CO)cc1 | [N-]=[N+]=Cc1[c]cc(CO)cc1 + [H] | 473 |
| H | [N-]=[N+]=Cc1ccccc1 | [N-]=[N+]=Cc1[c]cccc1 + [H] | 473 |
| acetyl | CC(=O)c1ccc(C=[N+]=[N-])cc1 | CC(=O)c1c[c]c(C=[N+]=[N-])cc1 + [H] | 473 |
| methylsulfonyl | CS(=O)(=O)c1ccc(C=[N+]=[N-])cc1 | CS(=O)(=O)c1c[c]c(C=[N+]=[N-])cc1 + [H] | 475 |
| trifluoromethyl | [N-]=[N+]=Cc1ccc(C(F)(F)F)cc1 | [N-]=[N+]=Cc1[c]cc(C(F)(F)F)cc1 + [H] | 475 |
| nitro | [N-]=[N+]=Cc1ccc([N+](=O)[O-])cc1 | [N-]=[N+]=Cc1[c]cc([N+](=O)[O-])cc1 + [H] | 477 |